# Calculated reaction thermochemistry (isolated molecules, 298.15 K, ±0.03 eV)

reaction: reaction enthalpy (eV)
S=CCC1CO1 + ClCl -> S=CCC1(Cl)CO1 + Cl: -1.341
C=CC=C(CO)c1cscn1 + Br -> CC(Br)C=C(CO)c1cscn1: -0.717
CSSCCO -> C=CSSC + O: 0.433
O=[N+]([O-])C1CCCS1 + ClCl -> O=[N+]([O-])C1CCC(Cl)S1 + Cl: -1.247
CC(C)(C)c1cocc1F + ClCl -> CC(C)(CCl)c1cocc1F + Cl: -1.229
COP(=O)(CCCCCN)OC + ClCl -> COP(=O)(CCCCCN)OCCl + Cl: -1.269
CC1CCCC(S)C1 + ClCl -> CC1CC(S)CC(Cl)C1 + Cl: -1.374
O=P(O)(O)OCCCCC(F)(F)F + ClCl -> O=P(O)(O)OC(Cl)CCCC(F)(F)F + Cl: -1.305
CN(C)c1nc(C(C)(C)C)c[nH]1 + ClCl -> CN(C)c1nc(C(C)(C)C)c(Cl)[nH]1 + Cl: -1.077
CCC(=O)C=C(C)O + BrBr -> CCC(=O)C(Br)C(C)(O)Br: -0.682
C=CC(=O)OCCN + O -> NCCOC(=O)CCO: -0.456
O=C(CF)Nc1ccccc1 + O -> Nc1ccccc1 + O=C(O)CF: 0.273